# Acidities, calculated (isolated molecules, 298.15 K, machine-learned potential, ±0.5 kcal/mol)

## CC(=O)OC(C=O)NC(=O)c1ccccc1

ion formed,atom,deprotonation enthalpy (kcal/mol)
CC(=O)OC(C=O)[N-]C(=O)c1ccccc1,N,338.5
CC(=O)O[C-](C=O)NC(=O)c1ccccc1,C,350.1
[CH2-]C(=O)OC(C=O)NC(=O)c1ccccc1,C,354.2

## C=CC=CC(N)=O

ion formed,atom,deprotonation enthalpy (kcal/mol)
C=CC=CC([NH-])=O,N,356.0

## NCc1ccnc(C2CC2)c1

ion formed,atom,deprotonation enthalpy (kcal/mol)
[NH-]Cc1ccnc(C2CC2)c1,N,386.0

## O=Cc1coc(S)n1

ion formed,atom,deprotonation enthalpy (kcal/mol)
O=Cc1coc([S-])n1,S,321.7

## OB(O)N1CCSC1O

ion formed,atom,deprotonation enthalpy (kcal/mol)
[O-]B(O)N1CCSC1O,O,342.3

## O=C(O)Cn1ccc(=O)cc1

ion formed,atom,deprotonation enthalpy (kcal/mol)
O=C([O-])Cn1ccc(=O)cc1,O,324.1
O=C(O)[CH-]n1ccc(=O)cc1,C,341.8